**Calculated conformers (isolated molecules, atoms numbered as in the SMILES, hydrogens last, ±0.1 kcal/mol)**

CC(C)c1c[nH]c(OCC/C=C\c2ccsc2)n1

conformer  shape                                                                                             relative energy (kcal/mol)
1          C1-C2-C4-C5 3°; N6-C7-O8-C9 -177°; C7-O8-C9-C10 79°; O8-C9-C10-C11 174°; C9-C10-C11-C12 100°      0.00
2          C1-C2-C4-C5 120°; N6-C7-O8-C9 167°; C7-O8-C9-C10 -74°; O8-C9-C10-C11 -57°; C9-C10-C11-C12 117°    1.59
3          C1-C2-C4-C5 -118°; N6-C7-O8-C9 -177°; C7-O8-C9-C10 175°; O8-C9-C10-C11 -66°; C9-C10-C11-C12 110°  3.14
4          C1-C2-C4-C5 -120°; N6-C7-O8-C9 176°; C7-O8-C9-C10 -78°; O8-C9-C10-C11 180°; C9-C10-C11-C12 105°   3.63
5          C1-C2-C4-C5 5°; N6-C7-O8-C9 152°; C7-O8-C9-C10 -86°; O8-C9-C10-C11 69°; C9-C10-C11-C12 -110°      3.64

CC(C)c1c[nH]c(S(=O)(=O)CC(=O)c2cnoc2)c1

conformer  shape                                                                                              relative energy (kcal/mol)
1          C1-C2-C4-C5 121°; N6-C7-S8-O9 28°; C7-S8-C11-C12 -38°; S8-C11-C12-O13 108°; C11-C12-C14-C15 -180°  0.00
2          C1-C2-C4-C5 115°; N6-C7-S8-O9 23°; C7-S8-C11-C12 -41°; S8-C11-C12-O13 108°; C11-C12-C14-C15 -179°  0.04
3          C1-C2-C4-C5 -116°; N6-C7-S8-O9 20°; C7-S8-C11-C12 46°; S8-C11-C12-O13 -103°; C11-C12-C14-C15 175°  0.23
4          C1-C2-C4-C5 -119°; N6-C7-S8-O9 -162°; C7-S8-C11-C12 38°; S8-C11-C12-O13 -107°; C11-C12-C14-C15 1°  1.25
5          C1-C2-C4-C5 114°; N6-C7-S8-O9 161°; C7-S8-C11-C12 -39°; S8-C11-C12-O13 107°; C11-C12-C14-C15 -1°   1.26

CC(C)c1c[nH]c(S(=O)(=O)Nc2ccsc2)n1

conformer  shape                                                                         relative energy (kcal/mol)
1          C1-C2-C4-C5 -5°; N6-C7-S8-O9 129°; C7-S8-N11-C12 55°; S8-N11-C12-C13 78°      0.00
2          C1-C2-C4-C5 119°; N6-C7-S8-O9 130°; C7-S8-N11-C12 54°; S8-N11-C12-C13 78°     0.04
3          C1-C2-C4-C5 -2°; N6-C7-S8-O9 128°; C7-S8-N11-C12 51°; S8-N11-C12-C13 -108°    0.23
4          C1-C2-C4-C5 119°; N6-C7-S8-O9 -125°; C7-S8-N11-C12 -52°; S8-N11-C12-C13 112°  0.30

CC(C)c1cc(C#N)c(F)cn1

conformer  shape              relative energy (kcal/mol)
1          C1-C2-C4-C5 -119°  0.00
2          C1-C2-C4-C5 62°    0.76